Bond dissociation enthalpies (computed, gas phase, 298.15 K, some bonds left out, from a machine-learned potential, ±0.02 eV):

**NC(=O)n1nncc1F**

bond: radicals formed | bond dissociation enthalpy (eV)
C-F: NC(=O)n1[c]cnn1 + fluorine atom, [F] | 5.451
C-H: NC(=O)n1nn[c]c1F + hydrogen atom, [H] | 5.267
C-N: amino radical, [NH2] + O=[C]n1nncc1F | 4.646
C-N: N[C]=O + FC1=CN=N[N]1 | 3.812

**NC(Br)c1ccccc1**

C-H: NC(Br)c1cc[c]cc1 + hydrogen atom, [H] | 4.903
C-H: NC(Br)c1c[c]ccc1 + hydrogen atom, [H] | 4.898
C-H: NC(Br)c1[c]cccc1 + hydrogen atom, [H] | 4.863
N-H: [NH]C(Br)c1ccccc1 + hydrogen atom, [H] | 4.439
C-C: N[CH]Br + phenyl radical, [c]1ccccc1 | 4.317
C-H: N[C](Br)c1ccccc1 + hydrogen atom, [H] | 3.735
C-N: amino radical, [NH2] + Br[CH]c1ccccc1 | 3.383
C-Br: N[CH]c1ccccc1 + bromine atom, [Br] | 2.408

**NC(Br)c1ccnnc1C=O**

C-H: NC(Br)c1[c]cnnc1C=O + hydrogen atom, [H] | 4.849
C-H: NC(Br)c1c[c]nnc1C=O + hydrogen atom, [H] | 4.768
N-H: [NH]C(Br)c1ccnnc1C=O + hydrogen atom, [H] | 4.423
C-C: N[CH]Br + O=Cc1[c]ccnn1 | 4.294
C-H: NC(Br)c1ccnnc1[C]=O + hydrogen atom, [H] | 4.091
C-C: NC(Br)c1[c]nncc1 + formyl radical, [CH]=O | 4.013
C-H: N[C](Br)c1ccnnc1C=O + hydrogen atom, [H] | 3.851
C-N: amino radical, [NH2] + O=Cc1nnccc1[CH]Br | 3.328
C-Br: N[CH]c1ccnnc1C=O + bromine atom, [Br] | 2.019

**NC(C(=NO)S(=O)(=O)Nc1cccnc1)C1CCCCOC1**

C-H: NC(C(=NO)S(=O)(=O)Nc1[c]ccnc1)C1CCCCOC1 + hydrogen atom, [H] | 5.066
C-H: NC(C(=NO)S(=O)(=O)Nc1c[c]cnc1)C1CCCCOC1 + hydrogen atom, [H] | 5.018
C-H: NC(C(=NO)S(=O)(=O)Nc1cc[c]nc1)C1CCCCOC1 + hydrogen atom, [H] | 4.804
C-N: [NH]S(=O)(=O)C(=NO)C(N)C1CCCCOC1 + [c]1cccnc1 | 4.788
C-H: NC(C(=NO)S(=O)(=O)Nc1[c]nccc1)C1CCCCOC1 + hydrogen atom, [H] | 4.749
N-H: [NH]C(C(=NO)S(=O)(=O)Nc1cccnc1)C1CCCCOC1 + hydrogen atom, [H] | 4.525
C-H: NC(C(=NO)S(=O)(=O)Nc1cccnc1)C1[CH]OCCCC1 + hydrogen atom, [H] | 4.310
C-H: NC(C(=NO)S(=O)(=O)Nc1cccnc1)C1[CH]CCCOC1 + hydrogen atom, [H] | 4.296
C-H: NC(C(=NO)S(=O)(=O)Nc1cccnc1)C1C[CH]CCOC1 + hydrogen atom, [H] | 4.284
C-H: NC(C(=NO)S(=O)(=O)Nc1cccnc1)C1CC[CH]COC1 + hydrogen atom, [H] | 4.280
C-H: NC(C(=NO)S(=O)(=O)Nc1cccnc1)C1CCC[CH]OC1 + hydrogen atom, [H] | 4.268
N-H: NC(C(=NO)S(=O)(=O)[N]c1cccnc1)C1CCCCOC1 + hydrogen atom, [H] | 4.225
C-H: NC([C]1CCCCOC1)C(=NO)S(=O)(=O)Nc1cccnc1 + hydrogen atom, [H] | 4.164
C-C: N[CH]C1CCCCOC1 + O=S(=O)([C]=NO)Nc1cccnc1 | 4.128
O-H: NC(C(=N[O])S(=O)(=O)Nc1cccnc1)C1CCCCOC1 + hydrogen atom, [H] | 3.700
C-S: NC([C]=NO)C1CCCCOC1 + O=[S](=O)Nc1cccnc1 | 3.337
C-N: amino radical, [NH2] + O=S(=O)(Nc1cccnc1)C([CH]C1CCCCOC1)=NO | 3.244
C-H: N[C](C(=NO)S(=O)(=O)Nc1cccnc1)C1CCCCOC1 + hydrogen atom, [H] | 3.242
N-S: NC(C(=NO)[S](=O)=O)C1CCCCOC1 + [NH]c1cccnc1 | 2.818
C-C: N[CH]C(=NO)S(=O)(=O)Nc1cccnc1 + [CH]1CCCCOC1 | 2.745
N-O: [N]=C(C(N)C1CCCCOC1)S(=O)(=O)Nc1cccnc1 + hydroxyl radical, [OH] | 2.717

**NC(C12CCCC1NCN2)S(N)(=O)=O**

N-H: [NH]S(=O)(=O)C(N)C12CCCC1NCN2 + hydrogen atom, [H] | 4.647
N-H: [NH]C(C12CCCC1NCN2)S(N)(=O)=O + hydrogen atom, [H] | 4.420
C-H: NC(C12[CH]CCC1NCN2)S(N)(=O)=O + hydrogen atom, [H] | 4.288
C-H: NC(C12C[CH]CC1NCN2)S(N)(=O)=O + hydrogen atom, [H] | 4.265
C-H: NC(C12CC[CH]C1NCN2)S(N)(=O)=O + hydrogen atom, [H] | 4.245
C-H: NC(C12CCC[C]1NCN2)S(N)(=O)=O + hydrogen atom, [H] | 4.182
N-H: NC(C12CCCC1[N]CN2)S(N)(=O)=O + hydrogen atom, [H] | 4.143
N-H: NC(C12CCCC1NC[N]2)S(N)(=O)=O + hydrogen atom, [H] | 4.026
C-H: NC(C12CCCC1N[CH]N2)S(N)(=O)=O + hydrogen atom, [H] | 3.968
C-H: N[C](C12CCCC1NCN2)S(N)(=O)=O + hydrogen atom, [H] | 3.879
C-N: amino radical, [NH2] + NS(=O)(=O)[CH]C12CCCC1NCN2 | 3.752
C-C: N[CH]S(N)(=O)=O + C1C[C]2NCNC2C1 | 3.524
N-S: NC([S](=O)=O)C12CCCC1NCN2 + amino radical, [NH2] | 3.233
C-S: N[CH]C12CCCC1NCN2 + N[S](=O)=O | 3.056

**NC(C=O)c1ccoc1**

C-H: NC(C=O)c1[c]coc1 + hydrogen atom, [H] | 5.236
C-H: NC(C=O)c1[c]occ1 + hydrogen atom, [H] | 5.201
C-H: NC(C=O)c1c[c]oc1 + hydrogen atom, [H] | 5.196
N-H: [NH]C(C=O)c1ccoc1 + hydrogen atom, [H] | 4.435
C-H: NC([C]=O)c1ccoc1 + hydrogen atom, [H] | 3.871
C-C: N[CH]C=O + [c]1ccoc1 | 3.662
C-H: N[C](C=O)c1ccoc1 + hydrogen atom, [H] | 2.994
C-C: N[CH]c1ccoc1 + formyl radical, [CH]=O | 2.934
C-N: amino radical, [NH2] + O=C[CH]c1ccoc1 | 2.897

**NC(C=O)c1nnno1**

N-H: [NH]C(C=O)c1nnno1 + hydrogen atom, [H] | 4.451
C-H: NC([C]=O)c1nnno1 + hydrogen atom, [H] | 3.936
C-N: amino radical, [NH2] + O=C[CH]c1nnno1 | 3.170
C-H: N[C](C=O)c1nnno1 + hydrogen atom, [H] | 2.888
C-C: N[CH]c1nnno1 + formyl radical, [CH]=O | 2.569

**NC(CF)(c1nnsn1)c1nnc([N+](=O)[O-])o1**

C-F: [CH2]C(N)(c1nnsn1)c1nnc([N+](=O)[O-])o1 + fluorine atom, [F] | 4.903
N-H: [NH]C(CF)(c1nnsn1)c1nnc([N+](=O)[O-])o1 + hydrogen atom, [H] | 4.529
C-H: NC([CH]F)(c1nnsn1)c1nnc([N+](=O)[O-])o1 + hydrogen atom, [H] | 4.447
C-C: N[C](CF)c1nnsn1 + O=[N+]([O-])c1nn[c]o1 | 3.899
C-C: N[C](CF)c1nnc([N+](=O)[O-])o1 + [c]1nnsn1 | 3.626
C-N: amino radical, [NH2] + O=[N+]([O-])c1nnc([C](CF)c2nnsn2)o1 | 3.148
C-C: N[C](c1nnsn1)c1nnc([N+](=O)[O-])o1 + [CH2]F | 2.708